Acidities, calculated (gas phase, 298.15 K, ±0.5 kcal/mol)

COc1cscc1N:

{"ion_formed": "COc1cscc1[NH-]", "atom": "N", "deprotonation_enthalpy_kcal_per_mol": 371.1}

COc1cscc1S:

{"ion_formed": "COc1cscc1[S-]", "atom": "S", "deprotonation_enthalpy_kcal_per_mol": 340.3}

CS(=O)(=O)c1ccsc1:

{"ion_formed": "[CH2-]S(=O)(=O)c1ccsc1", "atom": "C", "deprotonation_enthalpy_kcal_per_mol": 362.4}

CSc1cscc1CN:

{"ion_formed": "CSc1cscc1C[NH-]", "atom": "N", "deprotonation_enthalpy_kcal_per_mol": 384.4}

CSc1cscc1CO:

{"ion_formed": "CSc1cscc1C[O-]", "atom": "O", "deprotonation_enthalpy_kcal_per_mol": 364.9}